Distorted molecules: computed positions (Å), relaxed positions (Å), forces (eV/Å, ±0.009) and work on the way back, half of force times distance (eV); atoms in the order of the SMILES, hydrogens last

CC(=O)NC[C@@H](O)[C@@H](O)c1ccccc1:

atom x y z x0 y0 z0 Fx Fy Fz work
C1 1.39 1.19 -4.19 1.42 1.15 -4.20 2.02 -2.50 -0.51 0.08
C2 1.66 1.02 -2.72 1.65 1.04 -2.71 -2.06 0.43 0.46 0.02
O3 2.77 1.10 -2.23 2.78 1.10 -2.24 0.59 -0.14 0.06 0.00
N4 0.53 0.86 -1.94 0.55 0.89 -1.94 3.38 0.32 1.65 0.04
C5 0.60 0.92 -0.44 0.59 0.90 -0.49 0.11 -1.89 -2.54 0.08
C6 1.24 -0.34 0.11 1.23 -0.35 0.11 -0.64 0.69 1.68 0.00
O7 2.62 -0.29 0.14 2.64 -0.27 0.13 0.81 0.39 -0.70 0.02
C8 0.82 -0.51 1.59 0.83 -0.55 1.58 -0.10 -2.37 -1.24 0.05
O9 1.29 0.54 2.32 1.30 0.54 2.34 1.53 1.23 0.55 0.01
C10 -0.69 -0.68 1.72 -0.65 -0.71 1.76 2.36 0.00 -0.01 0.05
C11 -1.41 0.30 2.32 -1.42 0.29 2.36 -1.50 1.16 1.19 0.03
C12 -2.79 0.12 2.49 -2.80 0.13 2.48 0.56 0.17 -0.36 0.00
C13 -3.42 -1.00 2.01 -3.42 -1.01 2.00 -0.35 -1.15 -0.34 0.01
C14 -2.65 -2.02 1.42 -2.66 -2.01 1.40 -0.48 0.40 -0.17 0.01
C15 -1.30 -1.82 1.28 -1.28 -1.86 1.29 0.07 -1.81 -0.51 0.03
H16 2.06 0.40 -4.71 2.05 0.42 -4.70 -0.93 1.34 0.67 0.02
H17 1.75 2.15 -4.51 1.74 2.14 -4.52 0.08 0.71 -0.25 0.00
H18 0.39 0.98 -4.51 0.38 1.00 -4.48 -0.72 0.17 0.02 0.01
H19 -0.33 0.86 -2.35 -0.35 0.85 -2.40 -2.32 0.01 -1.23 0.05
H20 -0.40 1.00 -0.13 -0.44 0.98 -0.14 -1.14 0.10 0.48 0.02
H21 1.12 1.78 -0.16 1.14 1.78 -0.15 0.96 1.37 0.53 0.01
H22 0.89 -1.20 -0.44 0.90 -1.22 -0.46 -0.38 -0.64 -0.57 0.01
H23 2.89 0.17 -0.69 2.92 0.21 -0.67 0.19 -0.16 0.42 0.00
H24 1.33 -1.48 1.90 1.33 -1.47 1.91 -0.61 0.86 -0.12 0.00
H25 2.24 0.65 2.07 2.22 0.66 2.07 -1.23 -0.14 0.27 0.01
H26 -0.95 1.18 2.75 -0.93 1.17 2.73 0.12 -0.13 -0.24 0.00
H27 -3.36 0.87 2.96 -3.39 0.91 2.95 -0.47 0.73 0.48 0.02
H28 -4.48 -1.16 2.10 -4.49 -1.13 2.09 0.09 0.23 0.12 0.00
H29 -3.14 -2.91 1.04 -3.13 -2.91 1.04 0.19 0.13 0.16 0.00
H30 -0.70 -2.65 0.88 -0.69 -2.65 0.84 -0.14 0.49 0.04 0.00

Sum of the work: 0.59 eV. Energy above the relaxed shape: 0.57 eV

C/C(=C\CCO)c1ccc(N)cc1:

atom x y z x0 y0 z0 Fx Fy Fz work
C1 0.77 -2.11 -0.19 0.77 -2.11 -0.19 0.00 0.01 0.02 0.00
C2 -0.11 -0.93 0.11 -0.11 -0.93 0.11 0.01 0.02 -0.02 0.00
C3 -1.07 -0.93 1.06 -1.07 -0.93 1.06 0.00 -0.02 0.04 0.00
C4 -1.43 -2.05 1.99 -1.43 -2.05 1.99 -0.05 -0.01 -0.03 0.00
C5 -0.81 -1.84 3.36 -0.81 -1.84 3.36 0.05 0.12 -0.08 0.00
O6 0.60 -1.82 3.31 0.60 -1.82 3.31 0.99 2.27 -2.29 0.00
C7 0.11 0.28 -0.72 0.11 0.28 -0.72 0.01 -0.01 -0.01 0.00
C8 -0.95 1.14 -1.06 -0.95 1.14 -1.06 0.03 0.01 -0.01 0.00
C9 -0.74 2.28 -1.82 -0.74 2.28 -1.82 0.01 -0.01 0.02 0.00
C10 0.54 2.61 -2.27 0.54 2.61 -2.27 -0.01 -0.01 0.00 0.00
N11 0.74 3.73 -3.09 0.74 3.73 -3.09 0.00 0.00 0.00 0.00
C12 1.59 1.76 -1.95 1.59 1.76 -1.95 0.04 -0.01 0.00 0.00
C13 1.38 0.62 -1.20 1.38 0.62 -1.20 -0.02 0.00 0.01 0.00
H14 1.81 -1.89 0.07 1.81 -1.89 0.07 0.01 0.00 0.00 0.00
H15 0.74 -2.34 -1.25 0.74 -2.34 -1.25 0.00 0.00 -0.02 0.00
H16 0.48 -2.99 0.38 0.48 -2.99 0.38 -0.01 -0.01 0.00 0.00
H17 -1.61 0.00 1.23 -1.61 0.00 1.23 0.00 0.00 0.00 0.00
H18 -1.10 -3.02 1.60 -1.10 -3.02 1.60 0.00 0.02 0.01 0.00
H19 -2.51 -2.10 2.10 -2.51 -2.10 2.10 0.01 0.00 -0.01 0.00
H20 -1.08 -2.66 4.03 -1.08 -2.66 4.03 0.03 -0.02 0.00 0.00
H21 -1.19 -0.91 3.80 -1.19 -0.91 3.80 -0.01 -0.01 0.00 0.00
H22 0.88 -1.11 2.58 0.85 -1.17 2.65 -1.01 -2.35 2.37 0.17
H23 -1.95 0.89 -0.75 -1.95 0.89 -0.75 -0.02 0.00 0.00 0.00
H24 -1.58 2.91 -2.08 -1.58 2.91 -2.08 -0.01 0.01 -0.01 0.00
H25 1.67 4.09 -3.06 1.67 4.09 -3.06 0.00 0.00 0.00 0.00
H26 0.06 4.46 -2.96 0.06 4.46 -2.96 0.00 0.01 0.00 0.00
H27 2.59 1.99 -2.30 2.59 1.99 -2.30 -0.02 0.00 0.01 0.00
H28 2.22 -0.02 -0.97 2.22 -0.02 -0.97 0.00 0.00 0.00 0.00

Sum of the work: 0.17 eV. Energy above the relaxed shape: 0.19 eV

CC1=CCC[C@@H]1S:

atom x y z x0 y0 z0 Fx Fy Fz work
C1 -0.01 1.05 -1.99 -0.13 1.05 -1.98 -6.08 -0.53 -0.50 0.36
C2 0.08 0.14 -0.80 -0.03 0.19 -0.76 -2.27 3.31 -0.15 0.20
C3 -0.53 -1.02 -0.56 -0.54 -1.03 -0.56 -1.37 0.61 -6.59 0.00
C4 -0.22 -1.45 0.65 -0.28 -1.54 0.83 -1.04 -3.74 10.48 1.14
C5 0.81 -0.44 1.35 0.80 -0.59 1.34 -2.30 -0.90 -0.60 0.08
C6 0.49 0.85 0.54 0.63 0.69 0.50 7.08 -9.22 -5.78 1.35
S7 -0.34 1.78 1.42 -0.36 2.00 1.31 -3.26 8.79 5.53 0.70
H8 -0.84 2.11 -1.83 -0.64 1.98 -1.75 2.96 -3.02 -0.08 0.49
H9 -0.70 0.39 -2.75 -0.67 0.54 -2.77 2.35 1.87 1.03 0.17
H10 0.98 1.30 -2.22 0.86 1.30 -2.35 1.05 0.84 -1.27 0.02
H11 -1.19 -1.68 -1.26 -1.11 -1.57 -1.30 1.41 1.45 0.88 0.12
H12 0.03 -2.56 0.81 0.05 -2.58 0.84 0.10 1.47 -0.50 -0.02
H13 -1.17 -1.40 1.40 -1.19 -1.49 1.43 1.36 -0.18 -1.50 -0.03
H14 1.72 -0.87 1.07 1.78 -1.01 1.12 1.99 -0.23 0.13 0.08
H15 0.62 -0.24 2.43 0.75 -0.39 2.41 0.50 -0.75 -0.92 0.10
H16 1.49 1.18 0.25 1.58 1.19 0.31 -0.10 1.31 0.50 0.02
H17 -1.55 1.48 1.27 -1.49 1.28 1.38 -2.40 -1.10 -0.67 0.00

Sum of the work: 4.78 eV. Energy above the relaxed shape: 4.64 eV

O=C[C@@H](CCCl)C1CCC1:

atom x y z x0 y0 z0 Fx Fy Fz work
O1 -1.82 -1.55 -1.79 -1.82 -1.55 -1.79 0.01 0.01 0.01 0.00
C2 -0.81 -0.90 -1.66 -0.81 -0.90 -1.66 -0.02 -0.03 -0.03 0.00
C3 -0.51 0.01 -0.50 -0.51 0.01 -0.50 0.07 0.05 0.04 0.00
C4 -1.71 0.18 0.43 -1.71 0.18 0.43 -0.01 0.00 0.00 0.00
C5 -2.87 0.94 -0.20 -2.87 0.94 -0.20 0.02 0.01 0.00 0.00
Cl6 -2.41 2.63 -0.59 -2.41 2.63 -0.59 0.00 0.00 0.00 0.00
C7 0.70 -0.53 0.25 0.70 -0.53 0.25 0.82 0.00 0.33 0.00
C8 2.07 -0.59 -0.47 2.07 -0.59 -0.47 0.74 0.77 0.33 0.00
C9 2.83 -0.10 0.86 2.73 -0.18 0.87 -7.56 -6.64 0.53 0.65
C10 1.36 0.36 1.32 1.36 0.36 1.32 0.99 0.43 -0.28 0.00
H11 0.00 -0.99 -2.41 0.00 -0.99 -2.41 0.01 0.00 0.00 0.00
H12 -0.23 0.98 -0.92 -0.23 0.98 -0.92 0.00 0.00 -0.01 0.00
H13 -2.08 -0.80 0.72 -2.08 -0.80 0.72 0.00 -0.01 0.00 0.00
H14 -1.39 0.70 1.33 -1.39 0.70 1.33 0.00 0.00 0.00 0.00
H15 -3.20 0.48 -1.12 -3.20 0.48 -1.12 0.00 0.00 0.00 0.00
H16 -3.71 1.00 0.49 -3.71 1.00 0.49 0.00 0.00 0.01 0.00
H17 0.46 -1.51 0.68 0.46 -1.51 0.68 -0.02 0.00 0.00 0.00
H18 2.37 -1.53 -0.92 2.37 -1.53 -0.92 0.08 0.01 0.06 0.00
H19 2.15 0.20 -1.21 2.15 0.20 -1.21 -0.13 -0.05 -0.17 0.00
H20 3.56 0.52 0.83 3.56 0.52 0.83 4.77 4.07 -0.28 0.00
H21 3.02 -1.05 1.45 3.02 -1.05 1.45 0.35 1.34 -0.58 0.00
H22 1.24 1.42 1.06 1.24 1.42 1.06 -0.21 0.05 0.03 0.00
H23 1.07 0.22 2.36 1.07 0.22 2.36 0.10 -0.02 0.00 0.00

Sum of the work: 0.65 eV. Energy above the relaxed shape: 0.60 eV

O=[N+]([O-])c1ccc([C@@H]2COO2)cc1:

atom x y z x0 y0 z0 Fx Fy Fz work
O1 2.52 -2.17 -2.77 2.57 -2.22 -2.70 0.93 -1.17 -1.26 0.01
N2 2.34 -0.98 -2.60 2.33 -1.04 -2.54 -2.78 -4.37 4.21 0.27
O3 2.76 -0.08 -3.18 2.78 -0.14 -3.23 2.27 3.55 -3.23 0.00
C4 1.48 -0.75 -1.44 1.44 -0.66 -1.43 -1.16 4.89 0.22 0.24
C5 0.95 -1.67 -0.55 0.97 -1.66 -0.59 0.15 1.11 -0.33 0.01
C6 0.12 -1.31 0.51 0.15 -1.29 0.47 0.10 2.76 -1.15 0.05
C7 -0.24 0.14 0.60 -0.22 0.05 0.65 4.20 -3.83 -2.32 0.16
C8 -1.16 0.43 1.59 -1.15 0.42 1.75 0.58 0.13 6.37 0.51
C9 -2.46 0.92 1.32 -2.52 0.97 1.41 -4.40 -2.75 10.97 0.56
O10 -2.29 2.08 2.38 -2.28 2.07 2.31 0.63 -2.29 -1.78 0.08
O11 -0.79 1.65 2.35 -0.83 1.70 2.35 -0.62 0.98 -0.55 0.04
C12 0.45 1.13 -0.22 0.27 1.02 -0.21 -2.25 -2.59 0.14 0.35
C13 1.18 0.70 -1.34 1.11 0.68 -1.26 -0.10 -1.97 1.83 0.10
H14 1.16 -2.68 -0.68 1.27 -2.68 -0.75 0.62 -1.73 -0.31 0.04
H15 -0.19 -2.13 1.17 -0.22 -2.04 1.15 -0.29 1.03 -0.16 0.05
H16 -1.23 -0.25 2.51 -1.18 -0.35 2.52 0.31 -0.29 -1.94 0.01
H17 -3.48 0.28 1.60 -3.39 0.39 1.71 2.94 1.33 -0.47 0.18
H18 -2.63 1.28 0.52 -2.61 1.31 0.38 -1.76 4.80 -10.08 0.76
H19 0.06 2.11 -0.04 0.01 2.06 -0.05 0.47 0.76 -0.23 -0.03
H20 1.54 1.43 -2.06 1.51 1.41 -1.94 0.14 -0.34 0.07 0.01

Sum of the work: 3.39 eV. Energy above the relaxed shape: 3.33 eV